Enthalpies of isomers (calculated, gas phase, 298.15 K)

C7H12O5S (±0.01 eV)

isomer	relative enthalpy (eV)
COC(=O)[C@@H]1C[C@H](S(C)(=O)=O)CO1	0.008
COC(=O)[C@@H]1C[C@@H](S(C)(=O)=O)CO1	0.000

C7H12O3 (±0.009 eV)

isomer	relative enthalpy (eV)
C=C(COC)CO/C=C/O	0.263
C=C(COC)CO/C=C\O	0.000

C9H10FN (±0.009 eV)

isomer	relative enthalpy (eV)
C/C=N\Cc1ccc(F)cc1	0.149
C/C=N/Cc1ccc(F)cc1	0.000

C14H27BN2O7 (±0.015 eV)

isomer	relative enthalpy (eV)
CCCC(=O)N[C@@H]1CN[C@H](B(O)OC(=O)OC)C[C@@]1(OC)OCC	0.116
CCCC(=O)N[C@@H]1CN[C@@H](B(O)OC(=O)OC)C[C@]1(OC)OCC	0.020
CCCC(=O)N[C@@H]1CN[C@@H](B(O)OC(=O)OC)C[C@@]1(OC)OCC	0.018
CCCC(=O)N[C@@H]1CN[C@H](B(O)OC(=O)OC)C[C@]1(OC)OCC	0.000

C4H4F2O2 (±0.008 eV)

isomer	relative enthalpy (eV)
O=C1OC[C@@H](F)[C@@H]1F	0.000
O=C1OC[C@@H](F)[C@H]1F	0.033

C10H12 (±0.009 eV)

isomer	relative enthalpy (eV)
C=C[C@H]1C=C[C@H](C=C)C=C1	0.002
C=C[C@H]1C=C[C@@H](C=C)C=C1	0.000

C10H11N (±0.02 eV)

isomer	relative enthalpy (eV)
CCc1cccc2[nH]ccc12	0.000
N/C=C/C=C/c1ccccc1	1.017
C#Cc1cnccc1C(C)C	1.929
C[C@@H](C#N)Cc1ccccc1	0.350
C#CCc1cccnc1CC	2.026
NCC#CCc1ccccc1	2.098
N[C@@H]1C=C(c2ccccc2)C1	1.607
C=CC[C@H]1C=C[C@@H](C#N)C=C1	2.080

C5H4F3N5O3 (±0.011 eV)

isomer	relative enthalpy (eV)
O/N=C/ONc1cnnnc1OC(F)(F)F	0.000
O/N=C\ONc1cnnnc1OC(F)(F)F	0.007